**Isomers of C6H8N2O2 (computed, gas phase, 298.15 K, machine-learned potential, ±0.8 kJ/mol)**

isomer                        ΔH relative to the lowest isomer listed (kJ/mol)
N#C[C@@H]1CO[C@@H](C(N)=O)C1  0.0
N#C[C@@H]1CO[C@H](C(N)=O)C1   1.1